Calculated positions (Å), relaxed molecules. Atoms in the order of the SMILES, hydrogens last

atom x y z
C1 -0.836 3.060 -1.032
C2 -1.539 1.943 -0.316
O3 -1.919 2.035 0.831
C4 -1.700 0.634 -1.073
C5 -0.545 -0.254 -0.738
C6 0.394 -0.864 -1.546
C7 1.273 -1.575 -0.697
C8 0.862 -1.383 0.613
B9 1.419 -1.879 1.961
O10 2.531 -2.665 2.083
O11 0.758 -1.504 3.094
N12 -0.251 -0.574 0.550
H13 -0.658 3.890 -0.356
H14 -1.445 3.392 -1.874
H15 0.107 2.694 -1.440
H16 -2.642 0.181 -0.764
H17 -1.718 0.799 -2.148
H18 0.426 -0.806 -2.620
H19 2.118 -2.165 -1.009
H20 2.933 -2.880 1.242
H21 1.177 -1.850 3.885
H22 -0.746 -0.228 1.355

Bonds of each atom but hydrogen, with their lengths:
C1: C2 1.502, H13 1.085, H14 1.091, H15 1.091
C2: C1 1.502, O3 1.212, C4 1.521
O3: C2 1.212
C4: C2 1.521, C5 1.495, H16 1.090, H17 1.088
C5: C4 1.495, C6 1.381, N12 1.359
C6: C5 1.381, C7 1.414, H18 1.076
C7: C6 1.414, C8 1.386, H19 1.077
C8: C7 1.386, B9 1.541, N12 1.377
B9: C8 1.541, O10 1.367, O11 1.364
O10: B9 1.367, H20 0.957
O11: B9 1.364, H21 0.960
N12: C5 1.359, C8 1.377, H22 1.006

Double bond: C2=O3
Aromatic bonds: C5:C6, C5:N12, C6:C7, C7:C8, C8:N12

SMILES: CC(=O)Cc1ccc(B(O)O)[nH]1

atom x y z
N1 2.224 -4.452 3.764
C2 1.809 -3.722 2.966
C3 1.297 -2.823 1.973
C4 -0.016 -2.363 2.059
C5 -0.508 -1.496 1.093
C6 0.295 -1.072 0.034
C7 -0.195 -0.095 -1.005
C8 -1.705 -0.121 -1.236
C9 -2.062 0.705 -2.466
C10 -1.370 2.035 -2.457
C11 -0.340 2.322 -1.658
C12 0.268 1.344 -0.690
C13 -0.034 1.772 0.726
C14 0.783 2.790 1.383
O15 0.919 1.407 1.726
C16 1.605 -1.547 -0.039
C17 2.111 -2.413 0.916
H18 -0.643 -2.685 2.879
H19 -1.528 -1.149 1.174
H20 0.282 -0.364 -1.954
H21 -2.047 -1.149 -1.353
H22 -2.223 0.292 -0.368
H23 -1.788 0.160 -3.374
H24 -3.141 0.855 -2.519
H25 -1.731 2.792 -3.143
H26 0.100 3.312 -1.690
H27 1.358 1.382 -0.785
H28 -1.066 1.673 1.049
H29 1.626 3.210 0.846
H30 0.353 3.412 2.156
H31 2.238 -1.232 -0.859
H32 3.126 -2.776 0.850

Bonds of each atom but hydrogen, with their lengths:
N1: C2 1.158
C2: N1 1.158, C3 1.434
C3: C2 1.434, C4 1.394, C17 1.396
C4: C3 1.394, C5 1.388, H18 1.081
C5: C4 1.388, C6 1.395, H19 1.080
C6: C5 1.395, C7 1.508, C16 1.395
C7: C6 1.508, C8 1.528, C12 1.544, H20 1.096
C8: C7 1.528, C9 1.524, H21 1.090, H22 1.092
C9: C8 1.524, C10 1.499, H23 1.094, H24 1.091
C10: C9 1.499, C11 1.335, H25 1.083
C11: C10 1.335, C12 1.504, H26 1.084
C12: C7 1.544, C11 1.504, C13 1.510, H27 1.095
C13: C12 1.510, C14 1.461, O15 1.429, H28 1.086
C14: C13 1.461, O15 1.431, H29 1.084, H30 1.081
O15: C13 1.429, C14 1.431
C16: C6 1.395, C17 1.385, H31 1.083
C17: C3 1.396, C16 1.385, H32 1.080

Double bond: C10=C11
Triple bond: N1#C2
Aromatic bonds: C3:C4, C3:C17, C4:C5, C5:C6, C6:C16, C16:C17

SMILES: N#Cc1ccc([C@H]2CCC=C[C@H]2[C@@H]2CO2)cc1